# Isomers (computed, isolated molecules, 298.15 K, ±0.2 kcal/mol)

## C8H16O2SSi

isomer	relative enthalpy (kcal/mol)
C[Si](C)(C)/C=C/C=C/S(C)(=O)=O	0.0
C[Si](C)(C)/C=C\C=C\S(C)(=O)=O	1.4
C[Si](C)(C)/C=C/C=C\S(C)(=O)=O	2.2
C[Si](C)(C)/C=C\C=C/S(C)(=O)=O	4.8

## C8H14F2OS

isomer	relative enthalpy (kcal/mol)
CC(C)[C@]1(C(F)F)C[C@H](O)CS1	0.0
CC(C)[C@]1(C(F)F)C[C@@H](O)CS1	1.7